Calculated positions (bohr) and forces (hartree/bohr, ±0.00018), distorted molecules. Atoms in the order of the SMILES, hydrogens last

# O=[N+]([O-])/C=C\C=C/CF

Energy above the relaxed shape: 0.0057 hartree

15
positions, forces
O 1.173 3.656 4.115 -0.0004 0.0001 0.0001
N 3.230 3.170 3.173 0.0008 0.0001 0.0000
O 5.227 4.167 3.796 -0.0004 -0.0002 0.0000
C 3.426 1.303 1.179 0.0002 0.0002 -0.0001
C 1.500 0.101 0.054 0.0000 -0.0006 -0.0001
C -1.194 0.334 0.521 0.0006 -0.0002 -0.0006
C -3.016 -0.907 -0.738 -0.0012 -0.0019 0.0006
C -2.896 -2.777 -2.835 -0.0187 -0.0382 0.0124
F -0.470 -3.405 -3.576 -0.0028 -0.0001 0.0009
H 5.372 1.010 0.663 -0.0002 0.0000 0.0000
H 2.080 -1.204 -1.404 -0.0001 0.0004 0.0003
H -1.772 1.617 1.990 -0.0001 0.0003 0.0001
H -4.951 -0.518 -0.179 0.0003 -0.0001 -0.0004
H -3.875 -2.029 -4.490 -0.0007 -0.0021 0.0005
H -3.934 -4.693 -2.210 0.0226 0.0425 -0.0138

# COS(=O)(=O)OCCC(C)=O

Energy above the relaxed shape: 0.0641 hartree

21
positions, forces
C 2.373 1.737 -4.390 0.0324 -0.0055 -0.0953
O 3.370 -0.788 -3.819 -0.0160 0.0405 -0.0068
S 1.213 -2.736 -3.713 0.0861 -0.1233 0.0863
O 2.716 -5.121 -3.192 -0.0556 0.0737 -0.0121
O -0.471 -2.684 -5.686 -0.0387 0.0155 -0.0439
O -0.356 -1.981 -1.225 -0.0039 0.0019 -0.0446
C 0.863 -2.190 1.132 0.0778 0.0279 -0.0190
C -0.865 -1.155 2.968 -0.0296 0.0337 0.0225
C -1.368 1.829 2.656 -0.0212 -0.0934 0.0459
C -3.654 2.656 4.224 0.0311 0.0910 -0.1086
O 0.085 2.961 1.429 0.0206 0.0481 -0.0272
H 3.994 2.987 -4.747 -0.0030 -0.0109 0.0053
H 1.278 2.491 -3.032 -0.0360 0.0164 0.0546
H 1.236 1.711 -6.275 0.0205 -0.0054 0.0345
H 2.795 -1.003 1.024 -0.0430 -0.0226 0.0052
H 1.448 -4.101 1.344 0.0001 -0.0167 0.0095
H -2.628 -2.162 3.014 -0.0138 -0.0036 -0.0094
H -0.271 -1.454 4.885 0.0142 0.0024 0.0113
H -5.285 2.045 3.193 -0.0123 -0.0046 -0.0006
H -3.584 2.061 5.989 0.0027 -0.0296 0.0806
H -3.496 4.841 4.047 -0.0124 -0.0353 0.0117

# CCC(C)(C)C(C)C

Energy above the relaxed shape: 0.0453 hartree

26
positions, forces
C 0.171 -4.104 -2.067 -0.0787 -0.0077 0.0098
C 1.045 -1.520 -2.591 -0.0139 0.0481 -0.0177
C 0.966 0.240 -0.230 0.0381 -0.0227 0.0111
C 2.961 -0.852 1.676 0.0484 0.0053 -0.0602
C 1.804 2.800 -1.116 0.0472 0.0200 0.0308
C -1.527 0.312 1.227 -0.0097 0.0268 -0.0294
C -1.527 2.077 3.490 -0.0084 -0.0768 0.0269
C -3.706 1.076 -0.467 -0.0414 -0.0361 -0.0217
H 1.176 -5.134 -0.675 0.0133 -0.0081 0.0116
H 0.042 -5.144 -3.769 0.0057 -0.0168 -0.0178
H -2.029 -4.126 -1.408 0.0515 0.0038 -0.0108
H 3.004 -1.486 -3.457 -0.0211 0.0005 0.0128
H -0.284 -0.541 -4.044 0.0227 -0.0206 0.0182
H 2.356 -2.601 2.474 -0.0030 -0.0085 0.0111
H 3.545 0.545 2.985 -0.0030 0.0096 0.0223
H 4.954 -1.231 0.614 -0.0472 0.0036 0.0184
H 2.105 4.171 0.507 -0.0069 -0.0155 -0.0161
H 0.503 3.635 -2.365 -0.0148 0.0105 -0.0194
H 3.744 2.710 -2.013 -0.0232 -0.0019 0.0045
H -1.957 -1.539 1.810 -0.0011 -0.0252 0.0143
H -3.358 1.861 4.410 0.0002 0.0006 0.0029
H -0.092 1.477 4.840 -0.0007 0.0030 0.0020
H -1.304 3.922 3.123 0.0106 0.0677 -0.0208
H -3.535 2.942 -1.200 0.0023 0.0161 -0.0053
H -4.073 -0.249 -2.170 0.0137 0.0197 0.0253
H -5.582 0.956 0.527 0.0191 0.0047 -0.0027

# C=CCN(C)C(=O)CC(=O)O

Energy above the relaxed shape: 0.0202 hartree

22
positions, forces
C 0.621 -1.032 -4.501 -0.0527 -0.0107 -0.0006
C -1.572 -1.805 -3.453 0.0086 -0.0108 -0.0071
C -2.070 -2.175 -0.656 0.0163 0.0245 0.0045
N 0.145 -1.607 0.997 -0.0324 -0.0930 -0.0513
C 1.839 -3.771 1.284 0.0015 -0.0013 0.0405
C 0.787 0.573 1.745 0.0341 0.0959 0.0442
O 2.762 0.951 3.049 -0.0256 -0.0040 -0.0190
C -1.057 2.824 1.155 0.0147 -0.0264 0.0240
C -0.261 5.483 1.851 0.0492 -0.0333 0.0073
O -1.480 7.204 1.179 -0.0286 0.0398 -0.0093
O 1.964 5.736 3.068 -0.0301 0.0397 -0.0088
H 2.060 -0.422 -3.338 0.0338 0.0107 0.0200
H 0.769 -0.824 -6.505 0.0028 -0.0007 -0.0064
H -3.126 -2.438 -4.669 0.0052 0.0047 0.0043
H -2.700 -4.064 -0.240 0.0024 -0.0095 -0.0001
H -3.599 -0.965 -0.053 -0.0059 0.0042 -0.0009
H 2.308 -4.632 -0.486 0.0016 0.0003 -0.0117
H 3.519 -3.073 2.297 -0.0060 -0.0062 -0.0090
H 0.936 -5.234 2.519 0.0051 0.0126 -0.0112
H -2.738 2.450 2.270 -0.0060 -0.0002 0.0003
H -1.592 2.807 -0.782 -0.0043 0.0018 -0.0158
H 2.608 4.107 3.381 0.0162 -0.0383 0.0062

# C=C[C@H](CC)N/C=C/C#CC

Energy above the relaxed shape: 0.0212 hartree

26
positions, forces
C 1.644 -5.962 3.884 -0.0410 0.0049 -0.0414
C -0.190 -5.156 2.270 0.0185 -0.0015 0.0237
C -0.439 -2.507 1.312 -0.0050 0.0300 0.0240
C -2.918 -1.210 2.372 0.0365 -0.0015 0.0057
C -2.690 -0.592 5.207 0.0138 0.0200 -0.0325
N -0.583 -2.494 -1.415 0.0232 -0.0428 -0.0192
C 0.274 -0.429 -2.805 -0.0039 -0.0126 -0.0081
C 0.677 1.933 -1.918 -0.0112 -0.0447 0.0196
C 1.326 3.860 -3.496 0.0146 0.0401 -0.0277
C 1.939 5.636 -4.801 0.0088 0.0226 -0.0215
C 2.645 7.856 -6.482 -0.0449 -0.0320 0.0054
H 3.095 -4.739 4.378 0.0251 0.0205 0.0114
H 1.770 -7.881 4.426 -0.0018 -0.0147 0.0082
H -1.710 -6.404 1.764 -0.0040 -0.0068 -0.0043
H 1.216 -1.344 2.047 -0.0138 -0.0126 -0.0110
H -4.419 -2.468 1.968 -0.0186 -0.0156 -0.0003
H -3.299 0.468 1.263 0.0025 0.0050 -0.0009
H -4.430 0.319 5.741 -0.0043 -0.0007 0.0123
H -2.241 -2.270 6.231 -0.0024 -0.0089 0.0122
H -1.108 0.786 5.446 -0.0123 -0.0099 0.0014
H 0.044 -4.289 -2.111 -0.0124 0.0427 0.0072
H 0.492 -0.854 -4.838 -0.0017 0.0054 0.0140
H 0.498 2.299 0.064 -0.0017 0.0025 0.0077
H 2.965 7.204 -8.426 -0.0028 0.0013 0.0062
H 0.988 9.179 -6.471 0.0212 -0.0070 -0.0011
H 4.333 8.666 -5.815 0.0175 0.0162 0.0089

# Cc1ccc([C@H](C#N)CCN)cc1

Energy above the relaxed shape: 0.0208 hartree

27
positions, forces
C 1.388 -5.789 5.028 -0.0068 -0.0238 0.0001
C 0.654 -3.942 3.077 -0.0008 0.0048 -0.0527
C 1.425 -4.240 0.492 0.0114 -0.0165 0.0139
C 0.715 -2.616 -1.472 -0.0276 0.0075 0.0637
C -0.955 -0.629 -0.929 0.0026 0.0065 0.0422
C -1.695 1.305 -2.880 0.0163 -0.0206 -0.0124
C -2.329 -0.029 -5.232 -0.0223 -0.0254 -0.0682
N -2.812 -1.005 -7.211 0.0170 0.0305 0.0658
C 0.422 3.182 -3.437 0.0304 -0.0078 0.0241
C 1.126 4.715 -1.045 0.0244 -0.0009 -0.0084
N -1.057 6.116 -0.168 -0.0085 0.0360 0.0050
C -1.711 -0.248 1.656 0.0249 -0.0300 -0.0355
C -0.929 -1.918 3.540 -0.0058 0.0069 0.0014
H 0.161 -7.517 5.043 0.0106 0.0147 -0.0037
H 1.238 -4.973 6.857 -0.0020 0.0075 0.0171
H 3.331 -6.375 4.795 0.0042 -0.0043 -0.0021
H 2.655 -5.900 0.082 -0.0098 0.0162 0.0006
H 1.272 -2.906 -3.293 0.0172 -0.0107 -0.0468
H -3.272 2.363 -2.242 -0.0185 0.0076 0.0056
H 2.181 2.166 -4.050 -0.0177 0.0079 0.0012
H -0.171 4.456 -4.893 -0.0021 0.0075 -0.0107
H 1.817 3.447 0.519 -0.0093 0.0110 -0.0172
H 2.774 5.967 -1.589 -0.0143 -0.0120 0.0064
H -1.513 7.588 -1.434 0.0081 -0.0243 0.0172
H -0.631 7.048 1.505 -0.0046 -0.0108 -0.0162
H -2.836 1.309 2.136 -0.0162 0.0194 0.0037
H -1.633 -1.647 5.427 -0.0007 0.0030 0.0058